## Computed tautomeric equilibria (isolated molecules, 298.15 K, ±0.4 kcal/mol)

tautomer A: tautomer B | ΔH (A to B) (kcal/mol) | ΔG (A to B) (kcal/mol) | B at equilibrium (%)
O=NC=C1C=NNN1: ON=Cc1cnn[nH]1 | -39.0 | -38.8 | >99
ON=Cc1c[nH]nn1: ON=Cc1cnn[nH]1 | 0.0 | 0.0 | 49
O=NCc1cnn[nH]1: ON=Cc1cnn[nH]1 | -20.4 | -19.4 | >99
ON=C=C1C=NNN1: ON=Cc1cnn[nH]1 | -54.6 | -53.3 | >99
OCc1cnc(=S)[nH]c1: OCc1cnc(S)nc1 | -7.1 | -7.3 | >99
CSC1=NCC(=O)C=C1: CSc1ccc(O)cn1 | -14.3 | -13.9 | >99
CSC1C=CN=CC1=O: CSc1ccncc1O | -23.7 | -23.4 | >99
CP(C)NC(=N)S: CP(C)NC(N)=S | -12.9 | -13.0 | >99
CP(C)N=C(N)S: CP(C)NC(N)=S | -10.3 | -10.6 | >99
NCc1ccc(=S)[nH]c1: NCc1ccc(S)nc1 | -1.3 | -1.8 | 95
CC(CS)=[N+]([O-])O: CC(CS)[N+](=O)[O-] | -10.8 | -10.0 | >99
N=C1CC=C([N+](=O)[O-])O1: Nc1ccc([N+](=O)[O-])o1 | -7.7 | -7.6 | >99